Conformers (computed, gas phase, atoms numbered as in the SMILES, hydrogens last, machine-learned potential, ±0.1 kcal/mol)

CS[C@@H](NC=O)[C@@H]1[C@H](S(C)(=O)=O)CC[C@H]1S(=O)(=O)c1ccncn1:

conformer: shape, relative energy (kcal/mol)
1: C1-S2-C3-N4 76°; S2-C3-N4-C5 -135°; C3-N4-C5-O6 -4°; S2-C3-C7-C8 -62°; C7-C8-S9-C10 179°; hydrogen bond N4-H···O12 2.06 Å, 0.00
2: C1-S2-C3-N4 75°; S2-C3-N4-C5 -137°; C3-N4-C5-O6 -3°; S2-C3-C7-C8 -61°; C7-C8-S9-C10 -179°; hydrogen bond N4-H···O12 2.06 Å, 0.03
3: C1-S2-C3-N4 91°; S2-C3-N4-C5 -170°; C3-N4-C5-O6 -4°; S2-C3-C7-C8 67°; C7-C8-S9-C10 168°, 0.56
4: C1-S2-C3-N4 84°; S2-C3-N4-C5 -160°; C3-N4-C5-O6 6°; S2-C3-C7-C8 96°; C7-C8-S9-C10 176°, 1.65
5: C1-S2-C3-N4 73°; S2-C3-N4-C5 -125°; C3-N4-C5-O6 -7°; S2-C3-C7-C8 -83°; C7-C8-S9-C10 171°; hydrogen bond N4-H···O11 2.06 Å, 2.92

CN(C)[C@@H]1N[C@@H]1[C@@H]1CO1:

1: C1-N2-C4-N5 161°; N5-C6-C7-C8 172°, 0.00
2: C1-N2-C4-N5 156°; N5-C6-C7-C8 164°, 0.57

CN(C)[C@@H]1N[C@H]1[C@@H]1CO1:

1: C1-N2-C4-N5 154°; N5-C6-C7-C8 -121°, 0.00
2: C1-N2-C4-N5 161°; N5-C6-C7-C8 118°, 0.40
3: C1-N2-C4-N5 158°; N5-C6-C7-C8 -115°, 1.32

CN(C)[C@@H]1N[C@H]1[C@H]1CO1:

1: C1-N2-C4-N5 160°; N5-C6-C7-C8 -45°, 0.00
2: C1-N2-C4-N5 47°; N5-C6-C7-C8 -44°, 0.55
3: C1-N2-C4-N5 39°; N5-C6-C7-C8 -42°, 1.24
4: C1-N2-C4-N5 155°; N5-C6-C7-C8 90°, 1.46
5: C1-N2-C4-N5 160°; N5-C6-C7-C8 76°, 2.85

CS[C@@H]1CC[C@H]1C(C)C:

1: C1-S2-C3-C4 -70°; C5-C6-C7-C8 -66°, 0.00
2: C1-S2-C3-C4 62°; C5-C6-C7-C8 174°, 0.21
3: C1-S2-C3-C4 -74°; C5-C6-C7-C8 56°, 1.38
4: C1-S2-C3-C4 -68°; C5-C6-C7-C8 -179°, 1.44
5: C1-S2-C3-C4 -172°; C5-C6-C7-C8 60°, 1.57

Clc1ccc([C@@H](Br)CC2CC2)cc1:

1: C4-C5-C6-Br7 114°; C5-C6-C8-C9 61°; C6-C8-C9-C10 81°, 0.00
2: C4-C5-C6-Br7 124°; C5-C6-C8-C9 65°; C6-C8-C9-C10 -157°, 0.33
3: C4-C5-C6-Br7 119°; C5-C6-C8-C9 173°; C6-C8-C9-C10 -148°, 0.35
4: C4-C5-C6-Br7 -43°; C5-C6-C8-C9 -60°; C6-C8-C9-C10 88°, 1.27
5: C4-C5-C6-Br7 -70°; C5-C6-C8-C9 174°; C6-C8-C9-C10 96°, 1.29